# Bond strengths (computed, gas phase, 298.15 K, some bonds left out, ±2 kJ/mol)

## O=C(O)N(S)c1ccc([N+](=O)[O-])cc1

bond,radicals formed,bond dissociation enthalpy (kJ/mol)
N-S,O=C(O)[N]c1ccc([N+](=O)[O-])cc1 + sulfanyl radical ([SH]),228.8
C-N,O=[C]O + O=[N+]([O-])c1ccc([N]S)cc1,297.7
S-H,O=C(O)N([S])c1ccc([N+](=O)[O-])cc1 + hydrogen atom ([H]),307.0
C-N,O=C(O)[N]S + O=[N+]([O-])c1cc[c]cc1,348.2
C-O,O=[C]N(S)c1ccc([N+](=O)[O-])cc1 + hydroxyl radical ([OH]),439.8
C-H,O=C(O)N(S)c1[c]cc([N+](=O)[O-])cc1 + hydrogen atom ([H]),474.2
C-H,O=C(O)N(S)c1c[c]c([N+](=O)[O-])cc1 + hydrogen atom ([H]),484.1

## O=C(O)N([SiH3])[N+](=O)[O-]

bond,radicals formed,bond dissociation enthalpy (kJ/mol)
N-N,O=C(O)[N][SiH3] + O=[N+][O-],204.2
Si-H,O=C(O)N([SiH2])[N+](=O)[O-] + hydrogen atom ([H]),388.8
C-N,O=[C]O + O=[N+]([O-])[N][SiH3],400.0
C-O,O=[C]N([SiH3])[N+](=O)[O-] + hydroxyl radical ([OH]),447.5
N-Si,O=C(O)[N][N+](=O)[O-] + [SiH3],448.2
O-H,[O]C(=O)N([SiH3])[N+](=O)[O-] + hydrogen atom ([H]),466.0

## O=C(O)N([SiH3])c1ccc(Cl)cc1

bond,radicals formed,bond dissociation enthalpy (kJ/mol)
C-N,O=[C]O + [SiH3][N]c1ccc(Cl)cc1,374.7
Si-H,O=C(O)N([SiH2])c1ccc(Cl)cc1 + hydrogen atom ([H]),388.3
N-Si,O=C(O)[N]c1ccc(Cl)cc1 + [SiH3],393.0
C-Cl,O=C(O)N([SiH3])c1cc[c]cc1 + chlorine atom ([Cl]),405.9
C-N,O=C(O)[N][SiH3] + Clc1cc[c]cc1,455.1
C-O,O=[C]N([SiH3])c1ccc(Cl)cc1 + hydroxyl radical ([OH]),455.2
O-H,[O]C(=O)N([SiH3])c1ccc(Cl)cc1 + hydrogen atom ([H]),457.1
C-H,O=C(O)N([SiH3])c1[c]cc(Cl)cc1 + hydrogen atom ([H]),476.3
C-H,O=C(O)N([SiH3])c1c[c]c(Cl)cc1 + hydrogen atom ([H]),479.4

## O=C(O)N(c1ccc(Cl)cc1)[N+](=O)[O-]

bond,radicals formed,bond dissociation enthalpy (kJ/mol)
N-N,O=C(O)[N]c1ccc(Cl)cc1 + O=[N+][O-],130.1
C-N,O=[C]O + O=[N+]([O-])[N]c1ccc(Cl)cc1,310.0
C-Cl,O=C(O)N(c1cc[c]cc1)[N+](=O)[O-] + chlorine atom ([Cl]),404.6
C-N,O=C(O)[N][N+](=O)[O-] + Clc1cc[c]cc1,436.3
C-O,O=[C]N(c1ccc(Cl)cc1)[N+](=O)[O-] + hydroxyl radical ([OH]),449.8
O-H,[O]C(=O)N(c1ccc(Cl)cc1)[N+](=O)[O-] + hydrogen atom ([H]),463.8
C-H,O=C(O)N(c1[c]cc(Cl)cc1)[N+](=O)[O-] + hydrogen atom ([H]),480.9
C-H,O=C(O)N(c1c[c]c(Cl)cc1)[N+](=O)[O-] + hydrogen atom ([H]),482.4